Reaction thermochemistry, computed (gas phase, 298.15 K, ±0.5 kcal/mol)

reaction                                   type                                                reaction enthalpy (kcal/mol)  Gibbs energy of reaction (kcal/mol)
C=CCPC=O + NO → C=CCPC=NO + O              oxime formation                                     -14.6                         -12.9
C=CCPC=O + Cl → O=CPCCCCl                  addition of hydrogen chloride to the C=C bond       -14.6                         -3.8
C=CCPC=O + CN → C=CCPC=NC + O              imine formation with methylamine                    -5.6                          -4.2
C=CCPC=O + Br → CC(Br)CPC=O                addition of hydrogen bromide to the C=C bond        -18.1                         -7.0
C=CCPC=O + C → C=C + CCPC=O                exchange of groups with methane                     5.6                           4.8
C=CCPC=O + [H][H] → C=CCPCO                hydrogenation of the C=O bond                       -17.9                         -8.8
C=CCPC=O + C#N → C=CCPC(O)C#N              addition of hydrogen cyanide to the carbonyl group  -13.5                         -2.5
C=CCPC=O + C → C=CC + CPC=O                exchange of groups with methane                     2.3                           0.1
C=CCPCCl + Cl → CC(Cl)CPCCl                addition of hydrogen chloride to the C=C bond       -16.3                         -5.3
C=CCPCCl + C → C=C + CCPCCl                exchange of groups with methane                     6.4                           5.4
C=CCPCCl + O → C=CCPCO + Cl                exchange of chlorine for hydroxyl                   7.4                           8.1
C=CCPCCl + O → OCCCPCCl                    addition of water to the C=C bond                   -7.4                          4.2
C=CCPCCl + Br → ClCPCCCBr                  addition of hydrogen bromide to the C=C bond        -15.7                         -4.8
C=CCPCCl + [H][H] → CCCPCCl                hydrogenation of the C=C bond                       -28.9                         -20.5
C=CCPCCl + BrBr → ClCPCC(Br)CBr            addition of bromine to the C=C bond                 -27.8                         -16.5
C=CCPCCl + ClCl → C=CCPC(Cl)Cl + Cl        chlorination of a saturated carbon                  -25.6                         -24.9
C=CCPCO + Cl → OCPCCCCl                    addition of hydrogen chloride to the C=C bond       -13.7                         -3.4
C=CCPCO → C=CCPC=O + [H][H]                loss of hydrogen from the alcohol                   17.9                          8.8
C=CCPCO + Br → OCPCCCBr                    addition of hydrogen bromide to the C=C bond        -15.9                         -5.0
C=CCPCO + C=CC=C → OCPCC1CC=CCC1           Diels-Alder reaction with 1,3-butadiene             -38.1                         -23.8
C=CCPCO + ClCl → C=CCPC(O)Cl + Cl          chlorination of a saturated carbon                  -32.9                         -32.4
C=CCPCO + O → OCCCPCO                      addition of water to the C=C bond                   -8.9                          3.2
C=CCPCO + Br → CC(Br)CPCO                  addition of hydrogen bromide to the C=C bond        -18.5                         -7.5
C=CCPCO + BrBr → OCPCC(Br)CBr              addition of bromine to the C=C bond                 -28.6                         -17.0
C=CCPCS + [H][H] → CCCPCS                  hydrogenation of the C=C bond                       -27.5                         -19.1
C=CCPCS + O → OCCCPCS                      addition of water to the C=C bond                   -6.5                          4.3
C=CCPCS + Br → CC(Br)CPCS                  addition of hydrogen bromide to the C=C bond        -17.3                         -6.6
C=CCPCS + Cl → CC(Cl)CPCS                  addition of hydrogen chloride to the C=C bond       -15.1                         -4.6
C=CCPCS + Cl → SCPCCCCl                    addition of hydrogen chloride to the C=C bond       -12.6                         -1.9
C=CCPCS + ClCl → C=CC(Cl)PCS + Cl          chlorination of a saturated carbon                  -26.6                         -26.3
C=CCPCS + C → C=C + CCPCS                  exchange of groups with methane                     7.2                           6.1
C=CCPCS + Br → SCPCCCBr                    addition of hydrogen bromide to the C=C bond        -14.2                         -3.6
C=CPC + C=CC=C → CPC1CC=CCC1               Diels-Alder reaction with 1,3-butadiene             -39.2                         -24.6
C=CPC + Cl → CPCCCl                        addition of hydrogen chloride to the C=C bond       -15.0                         -4.8
C=CPC + Br → CPCCBr                        addition of hydrogen bromide to the C=C bond        -17.4                         -7.0
C=CPC + Cl → CPC(C)Cl                      addition of hydrogen chloride to the C=C bond       -16.2                         -5.3
C=CPC + O → CPC(C)O                        addition of water to the C=C bond                   -10.1                         1.3
C=CPC + O → CPCCO                          addition of water to the C=C bond                   -9.0                          2.2
C=CPC + BrBr → CPC(Br)CBr                  addition of bromine to the C=C bond                 -27.7                         -16.3
C=CPC + Br → CPC(C)Br                      addition of hydrogen bromide to the C=C bond        -18.5                         -7.6
C=CPCC(N)=O + ClCl → C=CPC(Cl)C(N)=O + Cl  chlorination of a saturated carbon                  -26.9                         -25.9
C=CPCC(N)=O + C → C=CPCC + NC=O            exchange of groups with methane                     9.4                           7.2
C=CPCC(N)=O + O → NC(=O)CPCCO              addition of water to the C=C bond                   -13.5                         -0.8
C=CPCC(N)=O + C → C=CPC + CC(N)=O          exchange of groups with methane                     2.7                           -0.4
C=CPCC(N)=O + O → C=CPCC(=O)O + N          hydrolysis of the C(=O)-N bond                      0.7                           1.2
C=CPCC(N)=O + Cl → CC(Cl)PCC(N)=O          addition of hydrogen chloride to the C=C bond       -17.4                         -5.9
C=CPCC(N)=O + BrBr → NC(=O)CPC(Br)CBr      addition of bromine to the C=C bond                 -28.0                         -16.0
C=CPCC(N)=O + Cl → NC(=O)CPCCCl            addition of hydrogen chloride to the C=C bond       -16.1                         -4.5